Computed bond strengths (isolated molecules, 298.15 K, some bonds left out, machine-learned potential, ±0.6 kcal/mol):

CC(=O)CC(C=O)Cc1ccco1:

bond,radicals formed,bond dissociation enthalpy (kcal/mol)
C-C,CC(=O)C[CH]C=O + [CH2]c1ccco1,66.4
C-C,[CH2]C(C)=O + O=C[CH]Cc1ccco1,76.7
C-C,CC(=O)C[CH]Cc1ccco1 + formyl radical ([CH]=O),83.2
C-C,acetyl radical (C[C]=O) + [CH2]C(C=O)Cc1ccco1,85.4
C-C,methyl radical ([CH3]) + O=[C]CC(C=O)Cc1ccco1,85.8
C-H,CC(=O)CC([CH]c1ccco1)C=O + hydrogen atom ([H]),85.9
C-H,CC(=O)C[C](C=O)Cc1ccco1 + hydrogen atom ([H]),88.0
C-H,CC(=O)CC([C]=O)Cc1ccco1 + hydrogen atom ([H]),90.1
C-H,CC(=O)[CH]C(C=O)Cc1ccco1 + hydrogen atom ([H]),93.6
C-H,[CH2]C(=O)CC(C=O)Cc1ccco1 + hydrogen atom ([H]),96.5
C-C,[CH2]C(C=O)CC(C)=O + [c]1ccco1,112.8
C-H,CC(=O)CC(C=O)Cc1c[c]co1 + hydrogen atom ([H]),119.9
C-H,CC(=O)CC(C=O)Cc1cc[c]o1 + hydrogen atom ([H]),120.1
C-H,CC(=O)CC(C=O)Cc1[c]cco1 + hydrogen atom ([H]),120.1

CC(=O)CC(C=O)c1ccc([N+](=O)[O-])cc1:

bond,radicals formed,bond dissociation enthalpy (kcal/mol)
C-C,[CH2]C(C)=O + O=C[CH]c1ccc([N+](=O)[O-])cc1,68.3
C-C,CC(=O)C[CH]c1ccc([N+](=O)[O-])cc1 + formyl radical ([CH]=O),71.4
C-H,CC(=O)C[C](C=O)c1ccc([N+](=O)[O-])cc1 + hydrogen atom ([H]),82.8
C-C,acetyl radical (C[C]=O) + [CH2]C(C=O)c1ccc([N+](=O)[O-])cc1,85.6
C-C,methyl radical ([CH3]) + O=[C]CC(C=O)c1ccc([N+](=O)[O-])cc1,86.4
C-H,CC(=O)CC([C]=O)c1ccc([N+](=O)[O-])cc1 + hydrogen atom ([H]),90.9
C-H,CC(=O)[CH]C(C=O)c1ccc([N+](=O)[O-])cc1 + hydrogen atom ([H]),93.8
C-C,CC(=O)C[CH]C=O + O=[N+]([O-])c1cc[c]cc1,94.2
C-H,[CH2]C(=O)CC(C=O)c1ccc([N+](=O)[O-])cc1 + hydrogen atom ([H]),96.6
C-H,CC(=O)CC(C=O)c1[c]cc([N+](=O)[O-])cc1 + hydrogen atom ([H]),113.4
C-H,CC(=O)CC(C=O)c1c[c]c([N+](=O)[O-])cc1 + hydrogen atom ([H]),115.6

CC(=O)CCC(C)C=O:

bond,radicals formed,bond dissociation enthalpy (kcal/mol)
C-C,[CH2]CC(C)=O + C[CH]C=O,79.5
C-C,CC(=O)CC[CH]C=O + methyl radical ([CH3]),79.8
C-C,C[CH]CCC(C)=O + formyl radical ([CH]=O),83.2
C-C,methyl radical ([CH3]) + CC(C=O)CC[C]=O,84.9
C-C,acetyl radical (C[C]=O) + [CH2]CC(C)C=O,85.0
C-C,[CH2]C(C)=O + [CH2]C(C)C=O,85.1
C-H,C[C](C=O)CCC(C)=O + hydrogen atom ([H]),86.9
C-H,CC(=O)CCC(C)[C]=O + hydrogen atom ([H]),89.3
C-H,CC(=O)[CH]CC(C)C=O + hydrogen atom ([H]),91.7
C-H,[CH2]C(=O)CCC(C)C=O + hydrogen atom ([H]),97.1
C-H,CC(=O)C[CH]C(C)C=O + hydrogen atom ([H]),99.6
C-H,[CH2]C(C=O)CCC(C)=O + hydrogen atom ([H]),101.9